Computed conformers (isolated molecules, atoms numbered as in the SMILES, hydrogens last, machine-learned potential, ±0.4 kJ/mol):

**COC/C(=N\CCC(C)=O)OC**

conformer: shape | relative energy (kJ/mol)
1: C1-O2-C3-C4 65°; O2-C3-C4-N5 59°; C4-N5-C6-C7 124°; N5-C6-C7-C8 -70°; C6-C7-C8-C9 162° | 0.00
2: C1-O2-C3-C4 -178°; O2-C3-C4-N5 65°; C4-N5-C6-C7 125°; N5-C6-C7-C8 -71°; C6-C7-C8-C9 160° | 2.61
3: C1-O2-C3-C4 -65°; O2-C3-C4-N5 -59°; C4-N5-C6-C7 103°; N5-C6-C7-C8 48°; C6-C7-C8-C9 52° | 3.61
4: C1-O2-C3-C4 -72°; O2-C3-C4-N5 105°; C4-N5-C6-C7 118°; N5-C6-C7-C8 -70°; C6-C7-C8-C9 159° | 7.26

**COC/C(=N/CCCl)OC**

1: C1-O2-C3-C4 66°; O2-C3-C4-N5 -116°; C4-N5-C6-C7 177°; N5-C6-C7-Cl8 179°; C3-C4-O9-C10 13° | 0.00
2: C1-O2-C3-C4 69°; O2-C3-C4-N5 -111°; C4-N5-C6-C7 -149°; N5-C6-C7-Cl8 68°; C3-C4-O9-C10 9° | 1.06
3: C1-O2-C3-C4 -67°; O2-C3-C4-N5 118°; C4-N5-C6-C7 85°; N5-C6-C7-Cl8 176°; C3-C4-O9-C10 -18° | 2.00
4: C1-O2-C3-C4 -67°; O2-C3-C4-N5 117°; C4-N5-C6-C7 -167°; N5-C6-C7-Cl8 69°; C3-C4-O9-C10 -15° | 2.46

**COC/C(=N\CCCl)OC**

1: C1-O2-C3-C4 65°; O2-C3-C4-N5 61°; C4-N5-C6-C7 114°; N5-C6-C7-Cl8 -69°; C3-C4-O9-C10 -179° | 0.00
2: C1-O2-C3-C4 -68°; O2-C3-C4-N5 -58°; C4-N5-C6-C7 107°; N5-C6-C7-Cl8 175°; C3-C4-O9-C10 179° | 2.15
3: C1-O2-C3-C4 178°; O2-C3-C4-N5 -59°; C4-N5-C6-C7 103°; N5-C6-C7-Cl8 177°; C3-C4-O9-C10 179° | 2.35
4: C1-O2-C3-C4 -180°; O2-C3-C4-N5 64°; C4-N5-C6-C7 117°; N5-C6-C7-Cl8 -70°; C3-C4-O9-C10 -179° | 2.72